## Calculated torsional profiles (isolated molecules, the rest relaxed at each angle, atoms numbered as in the SMILES, hydrogens last, from a machine-learned potential, ±0.004 eV)

### Fc1ccc(-c2ccco2)cc1

| C4-C5-C6-C7 angle (degrees) | torsional energy (eV) |
| --- | --- |
| -120 | 0.102 |
| -60 | 0.105 |
| 0 | 0.000 |
| 60 | 0.105 |
| 120 | 0.102 |
| 180 | 0.000 |

### N#C/C=C/CBr

| C3-C4-C5-Br6 angle (degrees) | torsional energy (eV) |
| --- | --- |
| -120 | 0.000 |
| -60 | 0.101 |
| 0 | 0.017 |
| 60 | 0.101 |
| 120 | 0.000 |
| 180 | 0.135 |